Electron affinities of radicals (computed, gas phase, 298.15 K, ±0.5 kcal/mol)

radical	anion	electron affinity (kcal/mol)
CCc1ccncc1C[O]	CCc1ccncc1C[O-]	54.9